Computed bonds broken and formed (gas phase, 298.15 K, bond dissociation enthalpies in kcal/mol, from a machine-learned potential, ±0.5 kcal/mol):

NCNC(=O)C(N)c1ccccc1 + CCl -> C + NCNC(=O)C(N)(Cl)c1ccccc1: ΔH -4.7 kcal/mol
  broken: H-C in NCNC(=O)C(N)c1ccccc1 77.3, C-Cl in CCl 83.6
  formed: H-C in C 104.7, C-Cl in NCNC(=O)C(N)(Cl)c1ccccc1 60.9

FC1C=CCC=C1 + ClCl -> FC1(Cl)C=CCC=C1 + Cl: ΔH -32.3 kcal/mol
  broken: C-H in FC1C=CCC=C1 76.4, Cl-Cl in ClCl 57.8
  formed: C-Cl in FC1(Cl)C=CCC=C1 63.5, H-Cl in Cl 103.0

COC(=O)C(N)F + F -> NC(F)F + COC=O: ΔH 5.1 kcal/mol
  broken: C-C in COC(=O)C(N)F 90.1, F-H in F 136.3
  formed: C-F in NC(F)F 121.9, C-H in COC=O 99.4